Proton affinities, computed (gas phase, 298.15 K, ±2 kJ/mol)

NCCS(=O)(=O)NCF

| ion formed | atom | proton affinity (kJ/mol) |
| --- | --- | --- |
| [NH3+]CCS(=O)(=O)NCF | N | 923.1 |

NCCS(=O)(=O)NCN

| ion formed | atom | proton affinity (kJ/mol) |
| --- | --- | --- |
| NCNS(=O)(=O)CC[NH3+] | N | 956.2 |
| NCCS(=O)(=O)NC[NH3+] | N | 945.5 |

NCCS(=O)(=O)NCO

| ion formed | atom | proton affinity (kJ/mol) |
| --- | --- | --- |
| [NH3+]CCS(=O)(=O)NCO | N | 933.0 |

NCCS(=O)(=O)NCS

| ion formed | atom | proton affinity (kJ/mol) |
| --- | --- | --- |
| [NH3+]CCS(=O)(=O)NCS | N | 931.4 |
| NCCS(=O)(=O)NC[SH2+] | S | 790.7 |

NCNS(=O)(=O)CBr

| ion formed | atom | proton affinity (kJ/mol) |
| --- | --- | --- |
| [NH3+]CNS(=O)(=O)CBr | N | 902.3 |

NCNS(=O)(=O)CC(N)=O

| ion formed | atom | proton affinity (kJ/mol) |
| --- | --- | --- |
| NC(=O)CS(=O)(=O)NC[NH3+] | N | 942.4 |

NCNS(=O)(=O)CC1CC1

| ion formed | atom | proton affinity (kJ/mol) |
| --- | --- | --- |
| [NH3+]CNS(=O)(=O)CC1CC1 | N | 919.2 |

NCNS(=O)(=O)CC=O

| ion formed | atom | proton affinity (kJ/mol) |
| --- | --- | --- |
| [NH3+]CNS(=O)(=O)CC=O | N | 916.4 |

NCNS(=O)(=O)CF

| ion formed | atom | proton affinity (kJ/mol) |
| --- | --- | --- |
| [NH3+]CNS(=O)(=O)CF | N | 895.1 |

NCNS(=O)(=O)C[N+](=O)[O-]

| ion formed | atom | proton affinity (kJ/mol) |
| --- | --- | --- |
| [NH3+]CNS(=O)(=O)C[N+](=O)[O-] | N | 879.2 |

NCNS(=O)(=O)Cc1ccccc1

| ion formed | atom | proton affinity (kJ/mol) |
| --- | --- | --- |
| [NH3+]CNS(=O)(=O)Cc1ccccc1 | N | 929.4 |

NCS(=O)(=O)NCC(=O)O

| ion formed | atom | proton affinity (kJ/mol) |
| --- | --- | --- |
| [NH3+]CS(=O)(=O)NCC(=O)O | N | 905.3 |
| NCS(=O)(=[OH+])NCC(=O)O | O | 841.8 |